A molecule relaxed and distorted, calculated positions (Å). Atoms in the order of the SMILES, hydrogens last

COc1ccc(/C=C\O)cc1

10314 meV higher:
{"atoms": ["C", "O", "C", "C", "C", "C", "C", "C", "O", "C", "C", "H", "H", "H", "H", "H", "H", "H", "H", "H", "H"],
 "positions": [[-0.1, -3.442, 1.55], [-0.86, -2.675, 0.795], [-0.543, -1.464, 0.472], [-1.624, -0.558, -0.171], [-1.071, 0.816, -0.65], [0.311, 1.088, -0.257], [0.564, 2.551, -0.614], [0.203, 3.197, -1.562], [-0.357, 2.698, -2.749], [0.885, 0.466, 0.586], [0.791, -0.703, 0.875], [-0.466, -4.531, 1.371], [0.86, -3.4, 0.917], [0.251, -3.18, 2.279], [-2.629, -1.011, -0.154], [-1.772, 1.257, -1.103], [1.236, 3.162, 0.06], [0.715, 4.197, -1.967], [-0.495, 1.828, -2.432], [1.905, 0.841, 0.75], [1.481, -1.674, 1.466]]}

Relaxed:
{"atoms": ["C", "O", "C", "C", "C", "C", "C", "C", "O", "C", "C", "H", "H", "H", "H", "H", "H", "H", "H", "H", "H"],
 "positions": [[0.022, -3.461, 1.511], [-0.904, -2.623, 0.849], [-0.491, -1.363, 0.552], [-1.411, -0.562, -0.124], [-1.078, 0.736, -0.473], [0.182, 1.273, -0.173], [0.559, 2.643, -0.554], [0.301, 3.212, -1.737], [-0.326, 2.633, -2.795], [1.078, 0.462, 0.521], [0.757, -0.843, 0.887], [-0.473, -4.418, 1.629], [0.928, -3.591, 0.918], [0.285, -3.063, 2.493], [-2.384, -0.971, -0.353], [-1.825, 1.357, -0.953], [1.127, 3.231, 0.153], [0.605, 4.223, -1.964], [-0.487, 1.707, -2.587], [2.053, 0.853, 0.779], [1.483, -1.435, 1.422]]}